## Computed conformers of O=C(Nc1ccns1)N[C@@H]1CCC[C@H]2CCC[C@@H]21 (isolated molecules, atoms numbered as in the SMILES, hydrogens last, ±0.004 eV)

conformer	shape	relative energy (eV)
1	O1-C2-N3-C4 2°; C2-N3-C4-C5 178°; O1-C2-N9-C10 7°; C2-N9-C10-C11 -145°; N9 on C10 axial; C15 on C14 equatorial; C17 on C18 equatorial	0.000
2	O1-C2-N3-C4 -2°; C2-N3-C4-C5 -177°; O1-C2-N9-C10 -9°; C2-N9-C10-C11 -77°; N9 on C10 axial; C15 on C14 equatorial; C17 on C18 equatorial	0.008
3	O1-C2-N3-C4 161°; C2-N3-C4-C5 172°; O1-C2-N9-C10 3°; C2-N9-C10-C11 -80°; N9 on C10 axial; C15 on C14 equatorial; C17 on C18 equatorial	0.065
4	O1-C2-N3-C4 162°; C2-N3-C4-C5 172°; O1-C2-N9-C10 3°; C2-N9-C10-C11 -140°; N9 on C10 axial; C15 on C14 equatorial; C17 on C18 equatorial	0.065
5	O1-C2-N3-C4 -178°; C2-N3-C4-C5 38°; O1-C2-N9-C10 -8°; C2-N9-C10-C11 -78°; N9 on C10 axial; C15 on C14 equatorial; C17 on C18 equatorial	0.083